Tautomers, computed (gas phase, 298.15 K, from a machine-learned potential, ±0.6 kcal/mol):

| tautomer A | tautomer B | ΔH (A to B) (kcal/mol) | ΔG (A to B) (kcal/mol) | B at equilibrium (%) |
| --- | --- | --- | --- | --- |
| COc1coc(Cc2ccccc2)n1 | COC1=COC(=Cc2ccccc2)N1 | 20.8 | 20.8 | <1 |